Calculated conformers (gas phase, atoms numbered as in the SMILES, hydrogens last, from a machine-learned potential, ±0.1 kcal/mol):

CC(=O)CC(=O)N(C)Cc1cccs1

conformer	shape	energy above the lowest (kcal/mol)
1	C1-C2-C4-C5 64°; C2-C4-C5-O6 -97°; C4-C5-N7-C8 -12°; C5-N7-C9-C10 88°; N7-C9-C10-C11 105°	0.00
2	C1-C2-C4-C5 -49°; C2-C4-C5-O6 102°; C4-C5-N7-C8 8°; C5-N7-C9-C10 -84°; N7-C9-C10-C11 82°	0.44
3	C1-C2-C4-C5 71°; C2-C4-C5-O6 -102°; C4-C5-N7-C8 13°; C5-N7-C9-C10 -91°; N7-C9-C10-C11 -108°	0.52
4	C1-C2-C4-C5 72°; C2-C4-C5-O6 -100°; C4-C5-N7-C8 12°; C5-N7-C9-C10 -87°; N7-C9-C10-C11 80°	0.71
5	C1-C2-C4-C5 74°; C2-C4-C5-O6 -95°; C4-C5-N7-C8 177°; C5-N7-C9-C10 105°; N7-C9-C10-C11 132°	0.86

CC(=O)CCC(=O)N(C)CCC#N

conformer	shape	energy above the lowest (kcal/mol)
1	C1-C2-C4-C5 152°; C2-C4-C5-C6 -64°; C4-C5-C6-O7 -10°; C5-C6-N8-C9 -1°; C6-N8-C10-C11 -79°	0.00
2	C1-C2-C4-C5 147°; C2-C4-C5-C6 -66°; C4-C5-C6-O7 -2°; C5-C6-N8-C9 6°; C6-N8-C10-C11 -73°	0.15
3	C1-C2-C4-C5 -153°; C2-C4-C5-C6 64°; C4-C5-C6-O7 6°; C5-C6-N8-C9 7°; C6-N8-C10-C11 -76°	0.28
4	C1-C2-C4-C5 165°; C2-C4-C5-C6 -65°; C4-C5-C6-O7 -29°; C5-C6-N8-C9 -178°; C6-N8-C10-C11 -83°	0.98
5	C1-C2-C4-C5 -150°; C2-C4-C5-C6 64°; C4-C5-C6-O7 9°; C5-C6-N8-C9 -2°; C6-N8-C10-C11 81°	1.63

CC(=O)CCC(=O)N(C)COC(F)(F)F

conformer	shape	energy above the lowest (kcal/mol)
1	C1-C2-C4-C5 -151°; C2-C4-C5-C6 66°; C4-C5-C6-O7 4°; C5-C6-N8-C9 -174°; C6-N8-C10-O11 -82°	0.00
2	C1-C2-C4-C5 -172°; C2-C4-C5-C6 67°; C4-C5-C6-O7 50°; C5-C6-N8-C9 -171°; C6-N8-C10-O11 -90°	0.32
3	C1-C2-C4-C5 150°; C2-C4-C5-C6 -66°; C4-C5-C6-O7 -4°; C5-C6-N8-C9 11°; C6-N8-C10-O11 -93°	0.59
4	C1-C2-C4-C5 150°; C2-C4-C5-C6 -66°; C4-C5-C6-O7 -2°; C5-C6-N8-C9 -172°; C6-N8-C10-O11 -83°	0.66

CC(=O)CCC(=O)N(C)C[S@](C)=O

conformer	shape	energy above the lowest (kcal/mol)
1	C1-C2-C4-C5 -158°; C2-C4-C5-C6 63°; C4-C5-C6-O7 13°; C5-C6-N8-C9 2°; C6-N8-C10-S11 -101°	0.00
2	C1-C2-C4-C5 153°; C2-C4-C5-C6 -64°; C4-C5-C6-O7 -10°; C5-C6-N8-C9 -4°; C6-N8-C10-S11 -106°	0.91
3	C1-C2-C4-C5 157°; C2-C4-C5-C6 -65°; C4-C5-C6-O7 -12°; C5-C6-N8-C9 -4°; C6-N8-C10-S11 -106°	0.91
4	C1-C2-C4-C5 -146°; C2-C4-C5-C6 66°; C4-C5-C6-O7 1°; C5-C6-N8-C9 -8°; C6-N8-C10-S11 89°	2.37
5	C1-C2-C4-C5 176°; C2-C4-C5-C6 178°; C4-C5-C6-O7 -3°; C5-C6-N8-C9 -8°; C6-N8-C10-S11 89°	3.78

CC(=O)CCN(C)C(=O)CB(O)O

conformer	shape	energy above the lowest (kcal/mol)
1	C1-C2-C4-C5 171°; C2-C4-C5-N6 -66°; C4-C5-N6-C7 107°; C5-N6-C8-O9 -1°; N6-C8-C10-B11 -165°; hydrogen bond O12-H···O9 1.78 Å	0.00
2	C1-C2-C4-C5 -90°; C2-C4-C5-N6 -53°; C4-C5-N6-C7 -69°; C5-N6-C8-O9 8°; N6-C8-C10-B11 -177°; hydrogen bond O13-H···O9 1.79 Å	0.27
3	C1-C2-C4-C5 99°; C2-C4-C5-N6 60°; C4-C5-N6-C7 -103°; C5-N6-C8-O9 2°; N6-C8-C10-B11 86°; hydrogen bond O12-H···O3 1.88 Å	3.23
4	C1-C2-C4-C5 112°; C2-C4-C5-N6 177°; C4-C5-N6-C7 -93°; C5-N6-C8-O9 -2°; N6-C8-C10-B11 -165°; hydrogen bond O12-H···O9 1.79 Å	5.68

CC(=O)CCN(C)C(=O)CCC#N

conformer	shape	energy above the lowest (kcal/mol)
1	C1-C2-C4-C5 163°; C2-C4-C5-N6 -63°; C4-C5-N6-C7 107°; C5-N6-C8-O9 -7°; N6-C8-C10-C11 -142°	0.00
2	C1-C2-C4-C5 -92°; C2-C4-C5-N6 -52°; C4-C5-N6-C7 -68°; C5-N6-C8-O9 10°; N6-C8-C10-C11 179°	0.28
3	C1-C2-C4-C5 -171°; C2-C4-C5-N6 68°; C4-C5-N6-C7 -104°; C5-N6-C8-O9 0°; N6-C8-C10-C11 175°	0.64
4	C1-C2-C4-C5 -169°; C2-C4-C5-N6 67°; C4-C5-N6-C7 -114°; C5-N6-C8-O9 -6°; N6-C8-C10-C11 -169°	1.25
5	C1-C2-C4-C5 -89°; C2-C4-C5-N6 -48°; C4-C5-N6-C7 -67°; C5-N6-C8-O9 15°; N6-C8-C10-C11 174°	1.43